**Computed bonds broken and formed (gas phase, 298.15 K, bond dissociation enthalpies in kJ/mol, ±3 kJ/mol)**

CC(C)(C)c1nc(C=O)c[nH]1 + F → O=Cc1c[nH]c(F)n1 + CC(C)C
Broken: C-C in CC(C)(C)c1nc(C=O)c[nH]1 449.0, F-H in F 570.3
Formed: C-F in O=Cc1c[nH]c(F)n1 540.4, C-H in CC(C)C 404.9
ΔH = 1019.3 - 945.3 = 74.0 kJ/mol

OCc1ccc2cccc(-c3ccccc3)c2c1 + OO → Oc1ccc2cccc(-c3ccccc3)c2c1 + OCO
Broken: C-C in OCc1ccc2cccc(-c3ccccc3)c2c1 417.0, O-O in OO 209.5
Formed: C-O in Oc1ccc2cccc(-c3ccccc3)c2c1 468.5, C-O in OCO 412.8
ΔH = 626.5 - 881.3 = -254.8 kJ/mol